Reaction enthalpies from bond strengths (calculated, gas phase, 298.15 K, bond dissociation enthalpies in kJ/mol, ±3 kJ/mol)

COC(=O)c1cccc(C(=O)NCCl)c1 + Cl -> O=C(NCCl)c1cccc(Cl)c1 + COC=O
Broken: C-C in COC(=O)c1cccc(C(=O)NCCl)c1 452.6, Cl-H in Cl 431.1
Formed: C-Cl in O=C(NCCl)c1cccc(Cl)c1 404.0, C-H in COC=O 415.9
ΔH = 883.7 - 819.9 = 63.8 kJ/mol